**Reaction enthalpies from bond strengths (computed, isolated molecules, 298.15 K, bond dissociation enthalpies in kJ/mol, machine-learned potential, ±2 kJ/mol)**

OCc1cnc(C(F)(F)F)cn1 + O -> OCO + FC(F)(F)c1cnccn1; broken C-C in OCc1cnc(C(F)(F)F)cn1 408.6, O-H in O 496.4; formed C-O in OCO 412.8, C-H in FC(F)(F)c1cnccn1 452.6; ΔH 905.0 - 865.4 = 39.6 kJ/mol

CC(C)OC(=O)Cc1ccc(Cl)cc1 + Br -> Clc1ccc(CBr)cc1 + CC(C)OC=O; broken C-C in CC(C)OC(=O)Cc1ccc(Cl)cc1 334.4, Br-H in Br 364.7; formed C-Br in Clc1ccc(CBr)cc1 242.7, C-H in CC(C)OC=O 412.0; ΔH 699.1 - 654.7 = 44.4 kJ/mol